**Electron affinities of radicals, calculated (gas phase, 298.15 K, ±2 kJ/mol)**

radical: anion; electron affinity (kJ/mol)
- CN(C)c1ccccc1[S]: CN(C)c1ccccc1[S-]; 219